# Conformers, calculated (isolated molecules, atoms numbered as in the SMILES, hydrogens last, from a machine-learned potential, ±0.1 kcal/mol)

## CNCc1nc[nH]n1

| conformer | shape | ΔE (kcal/mol) |
| --- | --- | --- |
| 1 | C1-N2-C3-C4 61°; N2-C3-C4-N5 52° | 0.00 |
| 2 | C1-N2-C3-C4 -170°; N2-C3-C4-N5 55° | 0.61 |
| 3 | C1-N2-C3-C4 61°; N2-C3-C4-N5 -126° | 1.01 |
| 4 | C1-N2-C3-C4 168°; N2-C3-C4-N5 154° | 1.35 |
| 5 | C1-N2-C3-C4 -77°; N2-C3-C4-N5 -81° | 2.15 |

## CON[C@H]1CCCCN(C(F)F)[C@H]1/N=C/N1CCCS1

| conformer | shape | ΔE (kcal/mol) |
| --- | --- | --- |
| 1 | C1-O2-N3-C4 -119°; O2-N3-C4-C5 -179°; C8-N9-C10-F11 60°; N9-C13-N14-C15 -115°; N14-C15-N16-C17 -18° | 0.00 |
| 2 | C1-O2-N3-C4 -128°; O2-N3-C4-C5 68°; C8-N9-C10-F11 -164°; N9-C13-N14-C15 -126°; N14-C15-N16-C17 -20° | 1.45 |
| 3 | C1-O2-N3-C4 -115°; O2-N3-C4-C5 179°; C8-N9-C10-F11 81°; N9-C13-N14-C15 -109°; N14-C15-N16-C17 164° | 2.53 |
| 4 | C1-O2-N3-C4 113°; O2-N3-C4-C5 60°; C8-N9-C10-F11 164°; N9-C13-N14-C15 -111°; N14-C15-N16-C17 20° | 2.58 |
| 5 | C1-O2-N3-C4 116°; O2-N3-C4-C5 62°; C8-N9-C10-F11 -62°; N9-C13-N14-C15 -133°; N14-C15-N16-C17 -165° | 2.66 |

## CON[C@H]1CCCCN(C(F)F)[C@H]1/N=C\N1CCCS1

| conformer | shape | ΔE (kcal/mol) |
| --- | --- | --- |
| 1 | C1-O2-N3-C4 116°; O2-N3-C4-C5 61°; C8-N9-C10-F11 -59°; N9-C13-N14-C15 -121°; N14-C15-N16-C17 -43° | 0.00 |
| 2 | C1-O2-N3-C4 -119°; O2-N3-C4-C5 177°; C8-N9-C10-F11 53°; N9-C13-N14-C15 -76°; N14-C15-N16-C17 154° | 0.00 |
| 3 | C1-O2-N3-C4 115°; O2-N3-C4-C5 60°; C8-N9-C10-F11 -68°; N9-C13-N14-C15 -102°; N14-C15-N16-C17 171° | 1.41 |
| 4 | C1-O2-N3-C4 -132°; O2-N3-C4-C5 64°; C8-N9-C10-F11 52°; N9-C13-N14-C15 -35°; N14-C15-N16-C17 -40° | 1.65 |

## CON[C@H]1CCCCN(C(F)F)[C@@H]1/N=C\N1CCCS1

| conformer | shape | ΔE (kcal/mol) |
| --- | --- | --- |
| 1 | C1-O2-N3-C4 -132°; O2-N3-C4-C5 71°; C8-N9-C10-F11 57°; N9-C13-N14-C15 111°; N14-C15-N16-C17 -45° | 0.00 |
| 2 | C1-O2-N3-C4 136°; O2-N3-C4-C5 161°; C8-N9-C10-F11 -60°; N9-C13-N14-C15 121°; N14-C15-N16-C17 -166° | 1.12 |
| 3 | C1-O2-N3-C4 118°; O2-N3-C4-C5 50°; C8-N9-C10-F11 98°; N9-C13-N14-C15 166°; N14-C15-N16-C17 -43° | 2.21 |
| 4 | C1-O2-N3-C4 139°; O2-N3-C4-C5 160°; C8-N9-C10-F11 -55°; N9-C13-N14-C15 167°; N14-C15-N16-C17 -59° | 2.28 |
| 5 | C1-O2-N3-C4 115°; O2-N3-C4-C5 55°; C8-N9-C10-F11 -57°; N9-C13-N14-C15 136°; N14-C15-N16-C17 41° | 2.94 |

## C/N=C(/Cc1ccc(C)cc1)C1CC1

| conformer | shape | ΔE (kcal/mol) |
| --- | --- | --- |
| 1 | N2-C3-C4-C5 106°; C3-C4-C5-C6 -54°; N2-C3-C12-C13 177° | 0.00 |
| 2 | N2-C3-C4-C5 -114°; C3-C4-C5-C6 72°; N2-C3-C12-C13 -130° | 1.09 |
| 3 | N2-C3-C4-C5 -116°; C3-C4-C5-C6 -109°; N2-C3-C12-C13 -135° | 1.10 |
| 4 | N2-C3-C4-C5 -114°; C3-C4-C5-C6 65°; N2-C3-C12-C13 -145° | 1.16 |

## CC(=O)Oc1cc(OC(C)=O)c(N(C)C)o1

| conformer | shape | ΔE (kcal/mol) |
| --- | --- | --- |
| 1 | C1-C2-O4-C5 -178°; C2-O4-C5-C6 1°; C6-C7-O8-C9 115°; C7-O8-C9-C10 176°; C7-C12-N13-C14 108° | 0.00 |
| 2 | C1-C2-O4-C5 178°; C2-O4-C5-C6 106°; C6-C7-O8-C9 -116°; C7-O8-C9-C10 -176°; C7-C12-N13-C14 -108° | 0.51 |
| 3 | C1-C2-O4-C5 -180°; C2-O4-C5-C6 3°; C6-C7-O8-C9 -114°; C7-O8-C9-C10 178°; C7-C12-N13-C14 21° | 0.94 |